## Computed electron affinities of radicals (gas phase, 298.15 K, from a machine-learned potential, ±0.02 eV)

radical: anion, electron affinity (eV)
- NC(=O)[CH]C(O)CF: NC(=O)[CH-]C(O)CF, 2.128
- NCCC(O)[CH]C(=O)O: NCCC(O)[CH-]C(=O)O, 2.147
- NCCC([O])CC1CC1: NCCC([O-])CC1CC1, 2.239
- NCCC([O])CC(F)(F)F: NCCC([O-])CC(F)(F)F, 2.654
- NC(=O)[CH]C(O)CN[N+](=O)[O-]: NC(=O)[CH-]C(O)CN[N+](=O)[O-], 2.674
- NC(=O)CC([O])CF: NC(=O)CC([O-])CF, 3.147
- [NH]C(=O)CC(O)CF: [NH-]C(=O)CC(O)CF, 3.460
- NC(=O)CC([O])CN[N+](=O)[O-]: NC(=O)CC([O-])CN[N+](=O)[O-], 3.689
- [NH]C(=O)CC(O)CN[N+](=O)[O-]: [NH-]C(=O)CC(O)CN[N+](=O)[O-], 3.830
- NCCC(O)CC([O])=O: NCCC(O)CC(=O)[O-], 3.867
- NC(=O)CC(O)COP([O])(=O)O: NC(=O)CC(O)COP(=O)([O-])O, 4.744